Conformers (computed, isolated molecules, atoms numbered as in the SMILES, hydrogens last, from a machine-learned potential, ±0.4 kJ/mol):

**C=CC/C(O)=C/C(F)(F)F**

conformer: shape | energy above the lowest (kJ/mol)
1: C1-C2-C3-C4 115°; C2-C3-C4-O5 167°; C3-C4-O5-H16 179°; C4-C6-C7-F8 -6° | 0.00
2: C1-C2-C3-C4 123°; C2-C3-C4-O5 65°; C3-C4-O5-H16 -179°; C4-C6-C7-F8 124° | 1.39
3: C1-C2-C3-C4 117°; C2-C3-C4-O5 -69°; C3-C4-O5-H16 179°; C4-C6-C7-F8 -3° | 2.82
4: C1-C2-C3-C4 -7°; C2-C3-C4-O5 -75°; C3-C4-O5-H16 180°; C4-C6-C7-F8 118° | 4.50
5: C1-C2-C3-C4 -109°; C2-C3-C4-O5 51°; C3-C4-O5-H16 -13°; C4-C6-C7-F8 4° | 12.17

**C=CC/C(O)=C\C(F)(F)F**

1: C1-C2-C3-C4 108°; C2-C3-C4-O5 -50°; C3-C4-O5-H16 14°; C4-C6-C7-F8 58° | 0.00
2: C1-C2-C3-C4 118°; C2-C3-C4-O5 67°; C3-C4-O5-H16 -177°; C4-C6-C7-F8 -66° | 3.63
3: C1-C2-C3-C4 -115°; C2-C3-C4-O5 78°; C3-C4-O5-H16 -176°; C4-C6-C7-F8 -68° | 4.08
4: C1-C2-C3-C4 -16°; C2-C3-C4-O5 -61°; C3-C4-O5-H16 16°; C4-C6-C7-F8 63° | 5.05

**C=CC/C(O)=C\C1CCC1**

1: C1-C2-C3-C4 111°; C2-C3-C4-O5 -55°; C3-C4-O5-H16 21°; C4-C6-C7-C8 128° | 0.00
2: C1-C2-C3-C4 -124°; C2-C3-C4-O5 -72°; C3-C4-O5-H16 177°; C4-C6-C7-C8 129° | 0.29
3: C1-C2-C3-C4 118°; C2-C3-C4-O5 -79°; C3-C4-O5-H16 177°; C4-C6-C7-C8 132° | 1.88

**C=CC/C(O)=C\[C@@H]1CO1**

1: C1-C2-C3-C4 -108°; C2-C3-C4-O5 55°; C3-C4-O5-H15 -18°; C4-C6-C7-C8 112° | 0.00
2: C1-C2-C3-C4 110°; C2-C3-C4-O5 -53°; C3-C4-O5-H15 17°; C4-C6-C7-C8 99° | 0.90
3: C1-C2-C3-C4 121°; C2-C3-C4-O5 71°; C3-C4-O5-H15 -178°; C4-C6-C7-C8 -62° | 4.10
4: C1-C2-C3-C4 -114°; C2-C3-C4-O5 78°; C3-C4-O5-H15 -176°; C4-C6-C7-C8 128° | 4.12

**C=CC/C(O)=C/CC#N**

1: C1-C2-C3-C4 108°; C2-C3-C4-O5 -54°; C3-C4-O5-H15 19°; C4-C6-C7-C8 126° | 0.00
2: C1-C2-C3-C4 109°; C2-C3-C4-O5 -54°; C3-C4-O5-H15 16°; C4-C6-C7-C8 -123° | 0.69
3: C1-C2-C3-C4 17°; C2-C3-C4-O5 60°; C3-C4-O5-H15 -21°; C4-C6-C7-C8 -126° | 4.24
4: C1-C2-C3-C4 15°; C2-C3-C4-O5 61°; C3-C4-O5-H15 -18°; C4-C6-C7-C8 122° | 5.06
5: C1-C2-C3-C4 -117°; C2-C3-C4-O5 -171°; C3-C4-O5-H15 6°; C4-C6-C7-C8 123° | 8.10

**C=CC/C(O)=C\CC#N**

1: C1-C2-C3-C4 -109°; C2-C3-C4-O5 54°; C3-C4-O5-H15 -20°; C4-C6-C7-C8 102° | 0.00
2: C1-C2-C3-C4 126°; C2-C3-C4-O5 87°; C3-C4-O5-H15 -176°; C4-C6-C7-C8 -116° | 0.62
3: C1-C2-C3-C4 9°; C2-C3-C4-O5 97°; C3-C4-O5-H15 -176°; C4-C6-C7-C8 120° | 0.68
4: C1-C2-C3-C4 -109°; C2-C3-C4-O5 53°; C3-C4-O5-H15 -18°; C4-C6-C7-C8 -109° | 0.77
5: C1-C2-C3-C4 124°; C2-C3-C4-O5 90°; C3-C4-O5-H15 -173°; C4-C6-C7-C8 123° | 1.59